Calculated conformers of COC(=N)C[SiH3] (gas phase, atoms numbered as in the SMILES, hydrogens last, machine-learned potential, ±0.004 eV)

conformer: shape, relative energy (eV)
1: C1-O2-C3-N4 0°; O2-C3-C5-Si6 80°, 0.000
2: C1-O2-C3-N4 0°; O2-C3-C5-Si6 83°, 0.097
3: C1-O2-C3-N4 179°; O2-C3-C5-Si6 180°, 0.211
4: C1-O2-C3-N4 170°; O2-C3-C5-Si6 -84°, 0.263